Vibrations (computed, isolated molecules, harmonic)

C=C[C@H](S)N/C=C\OC(C)=O, C7H11NO2S

Harmonic vibrations (cm^-1): 25, 38, 43, 68, 82, 96, 163, 205, 221, 253, 278, 368, 380, 429, 477, 536, 594, 608, 647, 684, 720, 749, 782, 875, 910, 948, 952, 996, 1010, 1022, 1070, 1077, 1103, 1156, 1172, 1254, 1266, 1276, 1321, 1341, 1394, 1412, 1460, 1481, 1488, 1498, 1697, 1739, 1816, 2700, 3059, 3066, 3142, 3154, 3168, 3184, 3201, 3246, 3270, 3553
Zero-point energy: 4.707 eV
Entropy at 298.15 K (vibrations below 60 cm^-1 counted as 60): 483.6 J/(mol K)
Rotational constants (GHz): 1.921, 0.378, 0.368

C=C[C@H](S)N/C=C/c1ccc(OC)cc1, C12H15NOS

Harmonic vibrations (cm^-1): 26, 35, 55, 83, 104, 104, 131, 183, 211, 243, 261, 266, 281, 298, 328, 384, 397, 422, 422, 465, 510, 531, 561, 615, 645, 660, 727, 779, 806, 815, 820, 851, 873, 900, 944, 949, 952, 972, 980, 1013, 1021, 1029, 1084, 1121, 1130, 1183, 1196, 1204, 1212, 1228, 1268, 1285, 1316, 1322, 1334, 1345, 1354, 1372, 1445, 1451, 1480, 1506, 1510, 1518, 1554, 1621, 1662, 1689, 1703, 2698, 3018, 3048, 3085, 3154, 3155, 3167, 3169, 3172, 3174, 3182, 3205, 3217, 3249, 3630
Zero-point energy: 6.637 eV
Entropy at 298.15 K (vibrations below 60 cm^-1 counted as 60): 528.1 J/(mol K)
Rotational constants (GHz): 1.803, 0.169, 0.162

C=C[C@H](S)N/C=C/c1ccco1, C9H11NOS

Harmonic vibrations (cm^-1): 44, 49, 83, 116, 119, 161, 233, 257, 280, 303, 327, 383, 438, 478, 560, 577, 603, 674, 683, 732, 751, 788, 826, 836, 870, 899, 912, 945, 952, 960, 996, 1014, 1020, 1029, 1102, 1127, 1183, 1213, 1240, 1275, 1293, 1317, 1323, 1346, 1356, 1425, 1438, 1494, 1544, 1614, 1687, 1717, 2699, 2980, 3156, 3176, 3196, 3202, 3253, 3256, 3267, 3293, 3624
Zero-point energy: 4.940 eV
Entropy at 298.15 K (vibrations below 60 cm^-1 counted as 60): 459.7 J/(mol K)
Rotational constants (GHz): 2.219, 0.323, 0.303